## Calculated geometry of N#Cc1n[nH]c(F)c1B(O)O, C4H3BFN3O2 (isolated molecules, Å, at the energy minimum)

Rotational constants (GHz): 1.376, 1.130, 0.621

14
N#Cc1n[nH]c(F)c1B(O)O
N -0.649 -1.968 1.129
N 1.769 -2.719 -1.192
F -1.755 1.278 1.526
C 0.093 -1.344 0.219
O 0.014 2.412 -0.645
C 1.018 -2.107 -0.560
C -1.115 0.210 1.109
H -2.050 -1.181 2.395
C -0.148 0.059 0.144
H 0.422 3.057 -1.223
H 1.841 1.411 -2.181
B 0.486 1.139 -0.767
O 1.463 0.734 -1.620
N -1.389 -0.980 1.667